**Computed bond dissociation enthalpies (gas phase, 298.15 K, some bonds left out, machine-learned potential, ±0.5 kcal/mol)**

**CC(C)CC(N)CCl**

bond	radicals formed	bond dissociation enthalpy (kcal/mol)
C-H	[CH2]C(C)CC(N)CCl + [H]	101.9
N-H	CC(C)CC([NH])CCl + [H]	101.3
C-H	CC(C)[CH]C(N)CCl + [H]	100.4
C-H	CC(C)CC(N)[CH]Cl + [H]	98.4
C-H	C[C](C)CC(N)CCl + [H]	96.6
C-H	CC(C)C[C](N)CCl + [H]	88.7
C-C	[CH3] + C[CH]CC(N)CCl	88.3
C-C	C[CH]C + [CH2]C(N)CCl	87.7
C-Cl	[CH2]C(N)CC(C)C + [Cl]	86.4
C-N	CC(C)C[CH]CCl + [NH2]	85.6
C-C	CC(C)C[CH]N + [CH2]Cl	82.7
C-C	[CH2]C(C)C + N[CH]CCl	80.2

**CC(C)CC=CCCO**

bond	radicals formed	bond dissociation enthalpy (kcal/mol)
C-H	CC(C)CC=[C]CCO + [H]	108.4
C-H	CC(C)C[C]=CCCO + [H]	108.3
O-H	CC(C)CC=CCC[O] + [H]	106.2
C-C	[CH]=CCC(C)C + [CH2]CO	102.4
C-C	[CH2]C(C)C + [CH]=CCCO	101.6
C-H	[CH2]C(C)CC=CCCO + [H]	101.4
C-H	C[C](C)CC=CCCO + [H]	97.1
C-O	[CH2]CC=CCC(C)C + [OH]	95.5
C-H	CC(C)CC=CC[CH]O + [H]	94.8
C-C	[CH3] + C[CH]CC=CCCO	88.9
C-H	CC(C)CC=C[CH]CO + [H]	87.6
C-H	CC(C)[CH]C=CCCO + [H]	85.5
C-C	C[CH]C + [CH2]C=CCCO	73.9
C-C	[CH2]C=CCC(C)C + [CH2]O	73.0

**C=NCBr**

bond	radicals formed	bond dissociation enthalpy (kcal/mol)
C-H	[CH]=NCBr + [H]	98.3
C-H	C=N[CH]Br + [H]	85.7
C-N	C=[N] + [CH2]Br	71.3
C-Br	[CH2]N=C + [Br]	56.7

**CCCNCS(C)(=O)=O**

bond	radicals formed	bond dissociation enthalpy (kcal/mol)
C-H	[CH2]S(=O)(=O)CNCCC + [H]	104.5
C-H	[CH2]CCNCS(C)(=O)=O + [H]	101.0
C-H	C[CH]CNCS(C)(=O)=O + [H]	98.7
N-H	CCC[N]CS(C)(=O)=O + [H]	94.7
C-H	CC[CH]NCS(C)(=O)=O + [H]	91.4
C-C	[CH3] + [CH2]CNCS(C)(=O)=O	89.7
C-H	CCCN[CH]S(C)(=O)=O + [H]	87.9
C-N	CCC[NH] + [CH2]S(C)(=O)=O	86.0
C-N	[CH2]CC + CS(=O)(=O)C[NH]	84.2
C-C	[CH2]C + [CH2]NCS(C)(=O)=O	81.2
C-S	CCCNC[S](=O)=O + [CH3]	66.0
C-S	[CH2]NCCC + C[S](=O)=O	65.1

**C#Cc1csc(OC)n1**

bond	radicals formed	bond dissociation enthalpy (kcal/mol)
C-C	[C]#C + COc1n[c]cs1	140.5
C-H	[C]#Cc1csc(OC)n1 + [H]	128.9
C-H	C#Cc1[c]sc(OC)n1 + [H]	119.3
C-O	C#Cc1cs[c]n1 + C[O]	104.8
C-H	C#Cc1csc(O[CH2])n1 + [H]	99.7
C-O	C#Cc1csc([O])n1 + [CH3]	59.2

**ON=Cc1ccsc1O**

bond	radicals formed	bond dissociation enthalpy (kcal/mol)
C-C	[CH]=NO + Oc1[c]ccs1	122.2
C-H	ON=Cc1c[c]sc1O + [H]	118.2
C-O	ON=Cc1[c]scc1 + [OH]	117.2
C-H	ON=Cc1[c]csc1O + [H]	115.3
O-H	[O]N=Cc1ccsc1O + [H]	87.6
O-H	[O]c1sccc1C=NO + [H]	74.5
N-O	[OH] + [N]=Cc1ccsc1O	64.2

**OCCn1cc(F)cn1**

bond	radicals formed	bond dissociation enthalpy (kcal/mol)
C-F	OCCn1c[c]cn1 + [F]	126.8
C-H	OCCn1[c]c(F)cn1 + [H]	121.4
C-H	OCCn1cc(F)[c]n1 + [H]	119.3
O-H	[O]CCn1cc(F)cn1 + [H]	107.4
C-O	[OH] + [CH2]Cn1cc(F)cn1	97.0
C-H	O[CH]Cn1cc(F)cn1 + [H]	94.4
C-N	[CH2]CO + FC1=C[N]N=C1	94.2
C-H	OC[CH]n1cc(F)cn1 + [H]	93.8
C-C	[CH2]O + [CH2]n1cc(F)cn1	83.0

**C=CCOC(C)=N**

bond	radicals formed	bond dissociation enthalpy (kcal/mol)
C-H	[CH]=CCOC(C)=N + [H]	112.0
C-H	C=[C]COC(C)=N + [H]	109.4
C-C	[CH]=C + [CH2]OC(C)=N	99.2
N-H	C=CCOC(C)=[N] + [H]	98.2
C-O	C=CC[O] + C[C]=N	98.1
C-H	[CH2]C(=N)OCC=C + [H]	96.3
C-C	C=CCO[C]=N + [CH3]	95.1
C-H	C=C[CH]OC(C)=N + [H]	83.0
C-O	[CH2]C=C + CC(=N)[O]	64.7